Computed bonds broken and formed (isolated molecules, 298.15 K, bond dissociation enthalpies in kJ/mol, ±2 kJ/mol):

O=C1CCC(Br)CC1Cl + N → NC1CC(Br)CC(Cl)C1=O + [H][H]: ΔH 66.9 kJ/mol
  broken: C-H in O=C1CCC(Br)CC1Cl 387.0, N-H in N 448.6
  formed: C-N in NC1CC(Br)CC(Cl)C1=O 333.3, H-H in [H][H] 435.4